**Geometry, calculated (gas phase, Å, at the energy minimum)**

**COC(=O)C1(NC(=O)[C@@H]2C[C@H]([N+](=O)[O-])CC[C@@H]2Cl)CCCCCC1, C16H25ClN2O5**

49
COC(=O)C1(NC(=O)[C@@H]2C[C@H]([N+](=O)[O-])CC[C@@H]2Cl)CCCCCC1 C16H25ClN2O5
O -4.818 2.121 3.052
O 2.981 -2.465 0.005
H -0.863 -1.723 -1.649
H -0.685 -2.085 -3.904
H 1.554 0.920 -3.199
H -0.854 -0.352 -0.036
C -1.809 1.198 1.515
H 0.622 -2.987 -4.638
N 0.128 -0.384 0.170
H -0.528 3.767 3.257
H -0.121 1.287 2.843
H -2.095 0.183 1.797
H 2.971 -2.626 2.599
C 0.641 0.460 1.086
C 0.013 -2.278 -1.300
H 1.465 -3.359 3.219
C 0.607 -3.033 -2.490
H -2.043 1.344 0.460
C 1.095 -0.012 -2.865
H 0.125 -4.009 -2.549
H 1.153 2.972 1.690
H -2.832 4.328 2.572
C -0.322 1.419 1.775
H 2.367 -4.132 1.884
H -2.490 2.035 3.393
O 1.830 0.488 1.368
H -0.481 4.872 1.890
C -2.248 3.638 1.964
C -0.758 3.864 2.192
H 0.849 -0.548 -4.936
C 0.100 2.852 1.453
H 2.681 -1.088 -1.885
H 0.051 0.237 -2.645
C 2.078 -3.189 2.342
H 1.670 -3.224 -2.325
C 1.824 -0.476 -1.605
O 1.263 -2.427 1.445
N -4.081 2.016 2.084
H 2.235 -1.274 -4.152
Cl -0.012 3.136 -0.324
C 1.181 -1.021 -4.009
H -0.342 -2.970 -0.535
H -2.498 3.810 0.917
C 0.965 -1.276 -0.620
C 1.878 -2.089 0.305
C 0.384 -2.308 -3.818
C -2.609 2.203 2.324
H 2.224 0.374 -1.053
O -4.447 1.808 0.938

Rotational constants (GHz): 0.323, 0.129, 0.122

**COC(=O)[C@]1(NC(=O)N2CCC2)CC[C@@H](NN)CC1, C12H22N4O3**

41
COC(=O)[C@]1(NC(=O)N2CCC2)CC[C@@H](NN)CC1 C12H22N4O3
H -1.162 5.313 0.085
H 1.168 3.827 -1.259
C 3.668 -1.269 2.642
H 1.645 -2.196 -0.412
C 1.614 -0.583 1.799
C -1.024 -2.442 -1.138
N -2.832 -1.553 -2.427
H -2.319 -2.648 0.580
H -3.123 -1.602 -3.392
C 0.569 -0.713 0.687
C 1.137 -1.256 -0.629
H -0.439 -0.545 -1.927
H -0.868 0.767 1.051
H 1.232 4.708 0.282
H -2.613 -3.478 -1.859
H -0.550 -3.412 -0.949
H -3.667 -1.545 -1.852
H -0.011 -2.620 1.457
C 0.039 -1.488 -1.661
O 2.686 -1.356 1.603
H -0.919 -1.280 2.140
H -1.577 2.460 -0.961
C -1.287 3.122 -0.143
O 1.445 0.090 2.784
C 0.616 4.077 -0.353
N -2.029 -2.709 -2.167
H -2.144 -1.000 -0.020
H 4.465 -1.940 2.345
C -0.505 -1.677 1.210
H -1.094 4.802 -1.614
H 4.032 -0.249 2.724
H 3.239 -1.574 3.593
H 0.470 -1.904 -2.571
H -2.039 3.080 0.644
C 0.754 1.683 0.274
H 1.885 -0.561 -1.005
C -0.842 4.530 -0.595
O 1.951 1.600 0.054
N -0.055 0.586 0.484
C -1.602 -1.926 0.179
N 0.091 2.881 0.318

Rotational constants (GHz): 0.383, 0.329, 0.203

**COC(=O)[C@]1(NC(=O)N2CCC2)CC[C@H](NN)CC1, C12H22N4O3**

41
COC(=O)[C@]1(NC(=O)N2CCC2)CC[C@H](NN)CC1 C12H22N4O3
N -3.877 -0.202 -3.345
H 0.687 -4.458 0.493
C -0.330 -4.132 0.689
H -2.378 0.895 -1.491
C 0.286 -1.886 0.766
C 3.555 1.561 1.703
H 1.667 -0.173 1.504
H -1.177 -0.636 -3.020
H -2.681 -1.576 0.254
C -1.332 0.022 0.853
N -3.696 -0.679 -2.014
C -2.565 -0.499 0.125
H -0.523 -4.182 1.757
H -4.500 -0.358 -1.491
C 0.023 -0.388 -1.273
H -1.378 -1.946 -1.864
H 2.389 4.339 1.629
H 0.891 -0.933 -1.647
N 1.121 0.307 0.805
H 5.059 3.099 1.065
H -1.366 -0.232 1.914
H 4.392 3.340 2.693
H -3.461 0.721 -3.450
C -1.254 -0.868 -1.956
O -0.521 -2.791 0.214
O 0.479 2.375 0.046
H 3.621 0.997 2.632
H -3.449 -0.021 0.552
N 2.246 2.194 1.462
H 0.174 0.665 -1.507
C 2.846 3.492 1.125
O 1.125 -2.165 1.590
C -2.483 -0.197 -1.363
H -3.380 -0.826 -3.965
H 2.855 3.672 0.050
C 1.218 1.665 0.716
C 4.185 2.969 1.694
H -1.309 1.109 0.777
H -1.043 -4.735 0.139
H 3.873 0.930 0.870
C 0.013 -0.469 0.267

Rotational constants (GHz): 0.568, 0.226, 0.176